# Vibrations (computed, isolated molecules, harmonic)

## O=C(O)C[C@H]1CCC=C1C(F)(F)F, C8H9F3O2

Frequencies (harmonic, cm-1): 28, 41, 68, 103, 112, 167, 177, 253, 306, 318, 378, 413, 473, 524, 526, 585, 631, 652, 672, 689, 733, 813, 862, 871, 901, 927, 943, 974, 1016, 1056, 1093, 1105, 1158, 1163, 1181, 1200, 1231, 1240, 1270, 1302, 1314, 1337, 1352, 1368, 1399, 1428, 1466, 1489, 1507, 1710, 1816, 3034, 3055, 3071, 3087, 3094, 3104, 3125, 3218, 3773
Zero-point energy: 4.519 eV
Entropy at 298.15 K (vibrations below 60 cm^-1 counted as 60): 460.5 J/(mol K)
Rotational constants (GHz): 1.211, 0.508, 0.419

## N#Cc1ccc(CCCN)cc1, C10H12N2

Frequencies (harmonic, cm-1): 37, 51, 73, 137, 151, 185, 241, 267, 340, 356, 409, 415, 464, 527, 549, 574, 656, 683, 741, 786, 822, 843, 856, 868, 898, 965, 976, 994, 1028, 1042, 1059, 1102, 1128, 1154, 1198, 1209, 1219, 1238, 1312, 1313, 1323, 1350, 1374, 1390, 1434, 1445, 1484, 1495, 1522, 1547, 1611, 1659, 1659, 2278, 2998, 3026, 3053, 3066, 3079, 3113, 3176, 3187, 3206, 3207, 3499, 3586
Zero-point energy: 5.495 eV
Entropy at 298.15 K (vibrations below 60 cm^-1 counted as 60): 443.5 J/(mol K)
Rotational constants (GHz): 2.239, 0.462, 0.421

## C=C(C)/C=C/[C@H]1C[C@H]1C(C)=O, C10H14O

Frequencies (harmonic, cm-1): 37, 50, 78, 112, 133, 165, 211, 215, 239, 311, 344, 361, 405, 474, 522, 538, 596, 633, 715, 760, 815, 856, 861, 886, 902, 920, 960, 995, 999, 1020, 1040, 1053, 1067, 1081, 1110, 1129, 1181, 1198, 1232, 1286, 1325, 1348, 1386, 1400, 1419, 1430, 1452, 1473, 1484, 1486, 1489, 1506, 1662, 1700, 1757, 3036, 3041, 3099, 3111, 3132, 3136, 3145, 3146, 3163, 3165, 3181, 3192, 3236, 3246
Zero-point energy: 5.817 eV
Entropy at 298.15 K (vibrations below 60 cm^-1 counted as 60): 456.4 J/(mol K)
Rotational constants (GHz): 1.936, 0.542, 0.491

## C=C(C)/C=C/[C@H]1C[C@@H]1C(C)=O, C10H14O

Frequencies (harmonic, cm-1): 33, 48, 81, 100, 137, 168, 188, 210, 219, 264, 343, 386, 425, 487, 511, 564, 599, 619, 710, 788, 828, 854, 872, 889, 909, 933, 967, 991, 1001, 1018, 1052, 1054, 1068, 1085, 1098, 1118, 1148, 1203, 1234, 1295, 1333, 1352, 1357, 1394, 1415, 1439, 1451, 1473, 1484, 1490, 1494, 1506, 1662, 1701, 1756, 3035, 3041, 3097, 3111, 3132, 3145, 3150, 3153, 3156, 3162, 3164, 3184, 3236, 3250
Zero-point energy: 5.817 eV
Entropy at 298.15 K (vibrations below 60 cm^-1 counted as 60): 458.8 J/(mol K)
Rotational constants (GHz): 2.913, 0.414, 0.394

## C=C(C)/C=C\[C@H]1C[C@@H]1C(C)=O, C10H14O

Frequencies (harmonic, cm-1): 24, 46, 55, 102, 138, 174, 208, 268, 301, 305, 316, 383, 395, 448, 563, 594, 602, 693, 707, 785, 790, 814, 856, 890, 908, 946, 959, 985, 997, 1001, 1037, 1053, 1067, 1080, 1115, 1125, 1161, 1204, 1226, 1291, 1330, 1351, 1387, 1406, 1425, 1441, 1472, 1474, 1484, 1491, 1495, 1513, 1652, 1694, 1758, 3039, 3041, 3106, 3110, 3124, 3128, 3145, 3146, 3154, 3165, 3182, 3237, 3241, 3249
Zero-point energy: 5.831 eV
Entropy at 298.15 K (vibrations below 60 cm^-1 counted as 60): 455.1 J/(mol K)
Rotational constants (GHz): 2.062, 0.524, 0.484